## Bonds broken and formed, computed (isolated molecules, 298.15 K, bond dissociation enthalpies in kcal/mol, machine-learned potential, ±0.5 kcal/mol)

O=C1OCC(c2ccco2)C1c1ccco1 + water, O -> 2-hydroxyfuran, Oc1ccco1 + O=C1OCCC1c1ccco1; broken C-C in O=C1OCC(c2ccco2)C1c1ccco1 112.4, O-H in water, O 118.6; formed C-O in 2-hydroxyfuran, Oc1ccco1 118.0, C-H in O=C1OCCC1c1ccco1 100.2; ΔH 231.0 - 218.2 = 12.8 kcal/mol

O=C1OCC(c2cccs2)C1[N+](=O)[O-] + water, O -> 2-hydroxythiophene, Oc1cccs1 + O=C1OCCC1[N+](=O)[O-]; broken C-C in O=C1OCC(c2cccs2)C1[N+](=O)[O-] 106.8, O-H in water, O 118.6; formed C-O in 2-hydroxythiophene, Oc1cccs1 110.6, C-H in O=C1OCCC1[N+](=O)[O-] 99.4; ΔH 225.4 - 210.0 = 15.4 kcal/mol

O=C1OCCC1C(F)F + bromine, BrBr -> hydrogen bromide, Br + O=C1OCC(Br)C1C(F)F; broken H-C in O=C1OCCC1C(F)F 99.5, Br-Br in bromine, BrBr 46.0; formed H-Br in hydrogen bromide, Br 87.2, C-Br in O=C1OCC(Br)C1C(F)F 67.1; ΔH 145.5 - 154.3 = -8.8 kcal/mol

O=C1OCCC1CF + methane, C -> CC1COC(=O)C1CF + hydrogen, [H][H]; broken C-H in O=C1OCCC1CF 99.6, C-H in methane, C 104.7; formed C-C in CC1COC(=O)C1CF 89.8, H-H in hydrogen, [H][H] 104.1; ΔH 204.3 - 193.9 = 10.4 kcal/mol

O=C1OCCC1CO + hydrogen peroxide, OO -> water, O + O=C1OC(O)CC1CO; broken H-C in O=C1OCCC1CO 97.7, O-O in hydrogen peroxide, OO 50.1; formed H-O in water, O 118.6, C-O in O=C1OC(O)CC1CO 101.2; ΔH 147.8 - 219.8 = -72.0 kcal/mol